# Bond lengths and angles, calculated (gas phase, atoms numbered as in the SMILES, hydrogens last)

## C#Cc1ccc2ccc(C3CC3)cc2n1

bond     length (Å)
C1#C2    1.206
C2-C3    1.437
C3:C4    1.420
C4:C5    1.367
C5:C6    1.412
C6:C7    1.415
C7:C8    1.369
C8:C9    1.421
C9-C10   1.481
C10-C11  1.509
C11-C12  1.496
C9:C13   1.374
C13:C14  1.415
C14:N15  1.361
N15:C3   1.319
C14:C6   1.416
C12-C10  1.509
C1-H16   1.062
C4-H17   1.080
C5-H18   1.082
C7-H19   1.082
C8-H20   1.082
C10-H21  1.081
C11-H22  1.080
C11-H23  1.079
C12-H24  1.080
C12-H25  1.079
C13-H26  1.082

angle       value (degrees)
C1-C2-C3    177.8
C2-C3-C4    118.7
C2-C3-N15   117.4
C4-C3-N15   123.9
C3-C4-C5    118.7
C4-C5-C6    119.3
C5-C6-C7    123.3
C5-C6-C14   117.8
C7-C6-C14   118.9
C6-C7-C8    120.6
C7-C8-C9    121.1
C8-C9-C10   121.2
C8-C9-C13   118.8
C10-C9-C13  120.0

## CC(=O)c1cccc(NCC(C)(C)C)c1

bond     length (Å)
C1-C2    1.508
C2=O3    1.216
C2-C4    1.495
C4:C5    1.392
C5:C6    1.393
C6:C7    1.383
C7:C8    1.406
C8-N9    1.382
N9-C10   1.451
C10-C11  1.535
C11-C12  1.526
C11-C13  1.525
C11-C14  1.526
C8:C15   1.395
C15:C4   1.395
C1-H16   1.090
C1-H17   1.085
C1-H18   1.090
C5-H19   1.079
C6-H20   1.081
C7-H21   1.083
N9-H22   1.004
C10-H23  1.092
C10-H24  1.094
C12-H25  1.090
C12-H26  1.092
C12-H27  1.090
C13-H28  1.091
C13-H29  1.090
C13-H30  1.091
C14-H31  1.090
C14-H32  1.092
C14-H33  1.091
C15-H34  1.079

angle       value (degrees)
C1-C2-O3    120.7
C1-C2-C4    118.5
O3-C2-C4    120.8
C2-C4-C5    122.0
C2-C4-C15   117.4
C5-C4-C15   120.6
C4-C5-C6    118.9
C5-C6-C7    120.7
C6-C7-C8    121.0
C7-C8-N9    119.1
C7-C8-C15   118.1
N9-C8-C15   122.7
C8-N9-C10   123.6
N9-C10-C11  114.4

## CC[C@@H](O)[C@H](O)C(N)=O

bond    length (Å)
C1-C2   1.521
C2-C3   1.514
C3-O4   1.433
C3-C5   1.534
C5-O6   1.399
C5-C7   1.529
C7-N8   1.348
C7=O9   1.220
C1-H10  1.090
C1-H11  1.088
C1-H12  1.088
C2-H13  1.092
C2-H14  1.090
C3-H15  1.093
O4-H16  0.959
C5-H17  1.097
O6-H18  0.970
N8-H19  1.007
N8-H20  1.004

angle     value (degrees)
C1-C2-C3  112.5
C2-C3-O4  108.2
C2-C3-C5  113.1
O4-C3-C5  109.9
C3-C5-O6  109.5
C3-C5-C7  113.1
O6-C5-C7  108.8
C5-C7-N8  116.3
C5-C7-O9  119.6
N8-C7-O9  124.1

## O=C(CC(F)F)OCO

bond    length (Å)
O1=C2   1.209
C2-C3   1.504
C3-C4   1.505
C4-F5   1.357
C4-F6   1.358
C2-O7   1.334
O7-C8   1.446
C8-O9   1.377
C3-H10  1.087
C3-H11  1.090
C4-H12  1.087
C8-H13  1.088
C8-H14  1.083
O9-H15  0.962

angle     value (degrees)
O1-C2-C3  124.1
O1-C2-O7  123.9
C3-C2-O7  112.0
C2-C3-C4  111.1
C3-C4-F5  109.3
C3-C4-F6  109.4
F5-C4-F6  107.2
C2-O7-C8  113.8
O7-C8-O9  112.2